Computed reaction enthalpies from bond strengths (isolated molecules, 298.15 K, bond dissociation enthalpies in kJ/mol, ±2 kJ/mol):

OC=Cc1ccccc1 + CCl → C + OC=Cc1cccc(Cl)c1: ΔH -22.1 kJ/mol
  broken: H-C in OC=Cc1ccccc1 470.7, C-Cl in CCl 349.7
  formed: H-C in C 438.0, C-Cl in OC=Cc1cccc(Cl)c1 404.5

CSCOC(=O)OCCF + CCl → COC(=O)OCSC + FCCCl: ΔH 2.0 kJ/mol
  broken: O-C in CSCOC(=O)OCCF 370.1, C-Cl in CCl 349.7
  formed: O-C in COC(=O)OCSC 365.6, C-Cl in FCCCl 352.2